## Geometry, calculated (gas phase, Å, at the energy minimum)

21
C8H10N2O
H 1.5181 -3.6178 -1.3532
N -2.1513 2.3442 1.0784
C 0.8030 -0.6782 0.1473
H 4.1774 -0.8730 0.1358
C -0.3117 0.2117 0.5452
H -2.6795 1.6776 1.6266
C -2.0996 1.9003 -0.3064
N 2.9409 -2.3127 -0.6515
H -1.5841 2.6555 -0.9017
H -0.1224 0.8927 1.3652
C 0.5767 -1.8945 -0.4879
C 2.1216 -0.3041 0.3832
O -1.6223 -0.3760 0.5686
C 3.1442 -1.1459 -0.0356
H -0.4320 -2.2377 -0.6674
H -2.6266 3.2324 1.1438
H -1.2513 0.2077 -1.4287
H -3.0857 1.7468 -0.7611
C -1.3373 0.6108 -0.4238
C 1.6695 -2.6654 -0.8619
H 2.3523 0.6257 0.8853

Structure: NC[C@@H]1O[C@H]1c1ccncc1